Relaxed molecules, calculated positions (Å). Atoms in no particular order

{"atoms": ["H", "C", "H", "H", "C", "H", "O", "C", "H", "H", "H", "H", "C", "C", "C", "H", "H", "H", "C", "C", "H", "H", "H", "C", "H", "H", "O", "C", "C"],
 "positions": [[-1.587, 3.805, -0.002], [-0.075, 1.656, -0.647], [-1.348, -0.676, -1.27], [-0.264, 5.075, -0.184], [-1.494, 1.249, -0.295], [-2.693, -0.534, -0.15], [-0.489, -0.306, 1.773], [1.16, -3.742, 0.532], [-0.24, -3.771, 2.317], [1.956, 4.449, -0.819], [2.229, -3.836, 0.701], [-2.177, 1.715, -1.009], [1.758, 3.382, -0.889], [-1.647, -0.257, -0.309], [0.685, -2.619, -0.416], [-1.737, 1.643, 0.69], [1.366, -1.771, -0.421], [0.434, -2.884, -1.441], [-0.558, 4.036, -0.234], [0.325, 3.089, -0.568], [2.417, 2.85, -0.204], [0.762, -4.709, 0.228], [-1.379, -2.916, 0.251], [-0.493, -2.363, 0.572], [0.876, -2.393, 2.245], [2.005, 3.036, -1.891], [0.738, 0.822, -1.0], [0.308, -3.108, 1.654], [-0.84, -0.921, 0.789]]}

SMILES: C=C(C)C(=O)CCC(=O)C1CCC1

---

{"atoms": ["H", "H", "B", "H", "C", "C", "O", "H", "H", "O", "H", "O", "H", "O", "C", "H", "H", "C", "H", "C", "H", "C"],
 "positions": [[-0.271, 2.582, -1.795], [-2.175, -0.063, -0.342], [2.195, -0.875, 0.354], [-0.257, 2.779, 0.668], [-1.736, 1.127, -1.778], [-0.252, -1.024, 1.146], [0.781, 1.073, 0.51], [2.852, 0.874, 0.699], [-1.241, 1.333, 0.853], [-2.499, 0.155, -1.224], [-1.747, -2.471, 1.487], [2.428, -2.201, 0.184], [0.374, -0.479, -0.813], [3.21, -0.016, 0.614], [-0.798, 1.867, -1.179], [-1.981, 1.262, -2.822], [-1.217, -2.252, -0.271], [-0.432, 1.783, 0.267], [3.359, -2.413, 0.26], [0.704, -0.328, 0.224], [-0.171, -0.754, 2.194], [-1.126, -1.958, 0.766]]}

SMILES: C=C[C@@H](OC/C=C\O)B(O)O

---

{"atoms": ["H", "O", "C", "H", "C", "H", "H", "C", "H", "H", "H", "C", "C", "H", "C", "H", "O", "H"],
 "positions": [[-0.589, -1.601, 1.226], [-1.023, -1.228, -2.486], [-0.255, -0.814, 1.887], [1.603, -0.31, 3.001], [-0.776, -0.162, -2.979], [0.243, 1.329, 1.725], [-1.568, 0.249, -0.641], [-0.736, 0.904, -0.888], [-0.877, -0.649, 2.753], [1.881, -1.272, 1.48], [0.762, -0.594, -0.618], [0.415, 0.372, 1.249], [0.546, 0.41, -0.248], [-0.654, 0.013, -4.053], [1.229, -0.614, 2.036], [-0.965, 1.919, -0.574], [-0.609, 0.988, -2.323], [1.371, 1.059, -0.548]]}

SMILES: O=COCCC1CC1

---

{"atoms": ["C", "P", "H", "C", "C", "H", "C", "H", "H", "H", "H", "H", "H", "H", "C", "C", "H", "H", "H", "C", "H", "C"],
 "positions": [[-0.509, -0.365, -0.804], [0.972, -0.696, -1.821], [-1.173, -1.988, 2.188], [-1.429, 0.331, 3.458], [-1.371, 0.636, -1.036], [-1.202, 1.374, -1.807], [2.261, -0.395, -0.544], [0.357, 0.907, -3.546], [-0.841, 1.034, 1.571], [-1.458, 1.308, 3.915], [-2.288, 0.716, -0.466], [-1.69, -0.518, 4.076], [2.165, 0.598, -0.101], [2.172, -1.142, 0.243], [-0.747, -1.376, 0.24], [-1.02, -1.134, 1.536], [3.247, -0.493, -0.998], [2.096, 0.844, -3.281], [1.071, 1.742, -2.145], [1.128, 0.857, -2.78], [-0.65, -2.41, -0.073], [-1.09, 0.17, 2.172]]}

SMILES: C=C/C=C\C(=C)P(C)C

---

{"atoms": ["H", "H", "H", "H", "H", "C", "Br", "N", "C", "C", "O", "H", "H", "C", "H", "C"],
 "positions": [[-0.908, 1.494, -0.593], [0.871, -2.537, -0.764], [-1.745, -1.161, -2.27], [-0.425, -2.618, 0.422], [-0.761, -3.015, -1.275], [-0.518, -0.934, -0.873], [1.298, 1.828, -1.63], [-1.304, -0.43, -1.725], [-0.193, -2.369, -0.612], [0.778, 1.375, 2.188], [0.187, -0.139, -0.017], [0.845, 0.3, 2.269], [0.368, 3.04, 0.968], [0.424, 1.963, 1.049], [1.01, 1.967, 3.059], [0.069, 1.235, -0.196]]}

SMILES: C=C[C@@H](Br)OC(C)=N

---

{"atoms": ["H", "C", "C", "H", "O", "H", "C", "C", "F", "C", "H", "O", "H", "H", "S", "O", "H"],
 "positions": [[-0.865, -2.775, 0.729], [0.03, 0.641, 0.133], [1.982, 2.025, -0.604], [3.118, 0.565, -1.104], [-1.298, -0.606, 2.439], [-2.323, -2.611, -0.316], [-1.921, -2.517, 0.691], [-1.166, -0.143, -0.228], [2.255, 2.065, 0.746], [0.734, 1.231, -0.836], [0.293, 0.712, 1.178], [3.061, 1.506, -1.291], [1.869, 3.054, -0.94], [0.421, 1.135, -1.869], [-2.117, -0.805, 1.221], [-1.587, -0.348, -1.338], [-2.485, -3.127, 1.392]]}

SMILES: C[S@@](=O)C(=O)/C=C/[C@H](O)F

---

{"atoms": ["C", "C", "H", "C", "C", "H", "H", "H", "O", "O", "H", "H", "C", "H", "H", "H", "C", "H", "H", "H", "C", "C"],
 "positions": [[0.324, -3.331, 0.509], [-0.434, -1.109, 0.329], [1.331, -3.105, 0.162], [-1.663, -0.256, 0.065], [0.192, 1.03, -0.772], [0.039, -4.329, 0.191], [-0.058, 0.979, -1.84], [-2.072, -0.536, -0.908], [-0.628, -2.44, -0.053], [1.731, -0.857, -0.779], [-0.166, -1.046, 1.396], [2.224, 1.801, -1.009], [1.099, 3.219, 0.049], [-2.438, -0.4, 0.814], [-0.879, 1.507, 1.039], [1.921, 3.914, 0.147], [1.26, 2.059, -0.586], [0.152, 3.51, 0.479], [-1.798, 1.883, -0.414], [0.294, -3.278, 1.601], [0.673, -0.383, -0.447], [-1.105, 1.17, 0.026]]}

SMILES: C=C[C@@H]1CC[C@@H](OC)C1=O

---

{"atoms": ["C", "F", "H", "H", "H", "H", "O", "H", "C", "C", "C", "H", "H", "H", "C", "H", "F", "H", "C", "H", "C", "H", "C", "C"],
 "positions": [[-3.144, 1.208, 1.196], [-3.734, 3.031, 2.522], [2.296, -0.034, -1.696], [-0.116, -1.112, -0.175], [-1.851, -0.325, 0.698], [3.697, -3.404, -0.402], [3.015, -2.155, 1.016], [-3.836, 0.529, 1.677], [-3.566, 2.632, 1.229], [3.338, -2.379, -0.343], [-2.016, 0.742, 0.637], [-2.883, 3.329, 0.754], [2.418, -2.474, -2.274], [4.151, -1.719, -0.665], [0.12, 1.024, -0.599], [2.594, -1.294, 1.078], [-4.782, 2.765, 0.626], [-1.146, 2.597, -0.103], [1.653, -0.779, -1.233], [0.8, 1.721, -1.076], [2.13, -2.194, -1.258], [1.336, -2.865, -0.932], [-1.001, 1.527, -0.039], [0.522, -0.368, -0.636]]}

SMILES: OCC/C=C/C=C\C=C/C(F)F